# Conformers, calculated (isolated molecules, atoms numbered as in the SMILES, hydrogens last, from a machine-learned potential, ±0.4 kJ/mol)

## CC(=O)C[C@H](O)/C=C/C(=O)Oc1ccccc1

conformer,shape,ΔE (kJ/mol)
1,C1-C2-C4-C5 -173°; C2-C4-C5-O6 -63°; C4-C5-O6-H24 64°; C4-C5-C7-C8 121°; C7-C8-C9-O10 -1°; hydrogen bond O6-H···O3 2.09 Å,0.00
2,C1-C2-C4-C5 -171°; C2-C4-C5-O6 -62°; C4-C5-O6-H24 63°; C4-C5-C7-C8 123°; C7-C8-C9-O10 -178°; hydrogen bond O6-H···O3 2.08 Å,3.09
3,C1-C2-C4-C5 -171°; C2-C4-C5-O6 -62°; C4-C5-O6-H24 63°; C4-C5-C7-C8 122°; C7-C8-C9-O10 -177°; hydrogen bond O6-H···O3 2.07 Å,3.23
4,C1-C2-C4-C5 -173°; C2-C4-C5-O6 -62°; C4-C5-O6-H24 63°; C4-C5-C7-C8 -106°; C7-C8-C9-O10 -2°; hydrogen bond O6-H···O3 2.08 Å,6.15
5,C1-C2-C4-C5 -176°; C2-C4-C5-O6 -60°; C4-C5-O6-H24 64°; C4-C5-C7-C8 -12°; C7-C8-C9-O10 179°; hydrogen bond O6-H···O3 2.07 Å,9.30

## CC(=O)C[C@H](O)/C=C\C(=O)Oc1ccccc1

conformer,shape,ΔE (kJ/mol)
1,C1-C2-C4-C5 -167°; C2-C4-C5-O6 -64°; C4-C5-O6-H24 62°; C4-C5-C7-C8 -80°; C7-C8-C9-O10 9°; hydrogen bond O6-H···O3 2.05 Å,0.00
2,C1-C2-C4-C5 -164°; C2-C4-C5-O6 -65°; C4-C5-O6-H24 62°; C4-C5-C7-C8 -79°; C7-C8-C9-O10 9°; hydrogen bond O6-H···O3 2.06 Å,0.01
3,C1-C2-C4-C5 171°; C2-C4-C5-O6 61°; C4-C5-O6-H24 -58°; C4-C5-C7-C8 -81°; C7-C8-C9-O10 9°; hydrogen bond O6-H···O3 2.07 Å,3.56
4,C1-C2-C4-C5 -177°; C2-C4-C5-O6 -170°; C4-C5-O6-H24 -64°; C4-C5-C7-C8 79°; C7-C8-C9-O10 0°; hydrogen bond O6-H···O10 1.84 Å,8.94
5,C1-C2-C4-C5 178°; C2-C4-C5-O6 -174°; C4-C5-O6-H24 168°; C4-C5-C7-C8 -173°; C7-C8-C9-O10 -16°; hydrogen bond O6-H···O10 1.96 Å,9.53

## N#Cc1ccc(CCCC(=O)O)cc1

conformer,shape,ΔE (kJ/mol)
1,C5-C6-C7-C8 -72°; C6-C7-C8-C9 -59°; C7-C8-C9-C10 -67°; C8-C9-C10-O11 -6°; C9-C10-O12-H23 178°,0.00
2,C5-C6-C7-C8 -92°; C6-C7-C8-C9 -177°; C7-C8-C9-C10 70°; C8-C9-C10-O11 11°; C9-C10-O12-H23 -178°,0.29
3,C5-C6-C7-C8 -97°; C6-C7-C8-C9 65°; C7-C8-C9-C10 63°; C8-C9-C10-O11 -101°; C9-C10-O12-H23 -178°,0.72
4,C5-C6-C7-C8 -71°; C6-C7-C8-C9 -62°; C7-C8-C9-C10 -180°; C8-C9-C10-O11 -3°; C9-C10-O12-H23 179°,2.72
5,C5-C6-C7-C8 78°; C6-C7-C8-C9 60°; C7-C8-C9-C10 -83°; C8-C9-C10-O11 -29°; C9-C10-O12-H23 177°,3.47

## C[C@]1(CS[C@@H]2C[C@H](/C=N\O)CN2C(=O)O)CCNC1

conformer,shape,ΔE (kJ/mol)
1,C1-C2-C3-S4 62°; C2-C3-S4-C5 95°; C3-S4-C5-C6 178°; C6-C7-C8-N9 173°; C8-N9-O10-H30 -179°,0.00
2,C1-C2-C3-S4 -69°; C2-C3-S4-C5 -108°; C3-S4-C5-C6 -83°; C6-C7-C8-N9 171°; C8-N9-O10-H30 -179°,2.72
3,C1-C2-C3-S4 166°; C2-C3-S4-C5 87°; C3-S4-C5-C6 -167°; C6-C7-C8-N9 164°; C8-N9-O10-H30 -179°,4.89
4,C1-C2-C3-S4 -176°; C2-C3-S4-C5 -107°; C3-S4-C5-C6 -77°; C6-C7-C8-N9 171°; C8-N9-O10-H30 -180°,7.26
5,C1-C2-C3-S4 -60°; C2-C3-S4-C5 -172°; C3-S4-C5-C6 70°; C6-C7-C8-N9 80°; C8-N9-O10-H30 178°,10.41

## COc1ccc(CC(=O)C(=O)C[Si](C)(C)C)cc1

conformer,shape,ΔE (kJ/mol)
1,C1-O2-C3-C4 0°; C5-C6-C7-C8 -90°; C6-C7-C8-O9 -98°; C7-C8-C10-O11 19°; C8-C10-C12-Si13 91°,0.00
2,C1-O2-C3-C4 2°; C5-C6-C7-C8 -101°; C6-C7-C8-O9 -105°; C7-C8-C10-O11 18°; C8-C10-C12-Si13 84°,1.26
3,C1-O2-C3-C4 180°; C5-C6-C7-C8 80°; C6-C7-C8-O9 -100°; C7-C8-C10-O11 15°; C8-C10-C12-Si13 -95°,8.74
4,C1-O2-C3-C4 179°; C5-C6-C7-C8 92°; C6-C7-C8-O9 98°; C7-C8-C10-O11 -13°; C8-C10-C12-Si13 95°,9.18

## O=C(NCCl)OCCO

conformer,shape,ΔE (kJ/mol)
1,O1-C2-N3-C4 161°; C2-N3-C4-Cl5 -68°; O1-C2-O6-C7 -10°; C2-O6-C7-C8 -82°; O6-C7-C8-O9 -60°,0.00
2,O1-C2-N3-C4 165°; C2-N3-C4-Cl5 -77°; O1-C2-O6-C7 -6°; C2-O6-C7-C8 74°; O6-C7-C8-O9 -92°; hydrogen bond O9-H···O1 1.91 Å,2.65
3,O1-C2-N3-C4 167°; C2-N3-C4-Cl5 -78°; O1-C2-O6-C7 4°; C2-O6-C7-C8 -73°; O6-C7-C8-O9 94°; hydrogen bond O9-H···O1 1.92 Å,2.75
4,O1-C2-N3-C4 -164°; C2-N3-C4-Cl5 74°; O1-C2-O6-C7 1°; C2-O6-C7-C8 180°; O6-C7-C8-O9 65°,6.82
5,O1-C2-N3-C4 163°; C2-N3-C4-Cl5 -76°; O1-C2-O6-C7 -1°; C2-O6-C7-C8 87°; O6-C7-C8-O9 62°,6.99

17
O=C(NCCl)OCCO conformer 1, 0.00 kJ/mol
O 0.6651 -2.0468 -0.3509
C 0.8294 -0.9707 0.1634
N 2.0466 -0.3255 0.2150
C 2.1474 1.0630 0.4564
Cl 1.5060 2.0806 -0.9110
O -0.1125 -0.2430 0.7800
C -1.4638 -0.7146 0.6135
C -2.0063 -0.2173 -0.7057
O -2.0248 1.1933 -0.7707
H 2.7263 -0.7413 -0.3991
H 3.1865 1.3462 0.5660
H 1.5673 1.3502 1.3220
H -1.4807 -1.8006 0.6679
H -2.0100 -0.2766 1.4434
H -1.4252 -0.6482 -1.5249
H -3.0375 -0.5515 -0.8101
H -1.1140 1.5027 -0.7552

17
O=C(NCCl)OCCO conformer 2, 2.65 kJ/mol
O -0.5392 -1.0284 1.2950
C -0.6986 -0.0914 0.5428
N -1.9041 0.5385 0.3884
C -2.0532 1.8048 -0.2273
Cl -1.5604 3.1813 0.8367
O 0.2337 0.4306 -0.2524
C 1.5767 -0.0860 -0.1019
C 1.7693 -1.4747 -0.6824
O 1.5585 -2.5205 0.2340
H -2.5792 0.2662 1.0823
H -3.0947 1.9756 -0.4685
H -1.4328 1.8717 -1.1099
H 2.1769 0.6385 -0.6446
H 1.8465 -0.0738 0.9526
H 1.1320 -1.5729 -1.5687
H 2.8051 -1.5585 -1.0114
H 0.7635 -2.3010 0.7354

17
O=C(NCCl)OCCO conformer 3, 2.75 kJ/mol
O 0.6676 -1.3167 -1.0019
C 0.4879 -0.8327 0.0945
N 1.3176 -1.0736 1.1565
C 1.2922 -0.3242 2.3574
Cl 2.1059 1.2843 2.2149
O -0.5297 -0.0434 0.4349
C -1.5361 0.1849 -0.5791
C -1.0746 1.0963 -1.7028
O -0.5501 0.4182 -2.8182
H 2.1847 -1.5059 0.8871
H 1.8262 -0.8569 3.1343
H 0.2731 -0.1201 2.6546
H -2.3424 0.6499 -0.0196
H -1.8658 -0.7728 -0.9786
H -0.3633 1.8210 -1.2909
H -1.9407 1.6515 -2.0624
H 0.0475 -0.2597 -2.4806

17
O=C(NCCl)OCCO conformer 4, 6.82 kJ/mol
O 0.3120 -2.2322 -0.8735
C 0.5894 -1.2877 -0.1806
N 1.6474 -1.2705 0.6980
C 1.7848 -0.3172 1.7332
Cl 0.6650 -0.5940 3.1304
O -0.0608 -0.1142 -0.1843
C -1.1712 -0.0543 -1.0995
C -1.7640 1.3206 -0.9504
O -0.8725 2.3358 -1.3667
H 2.0281 -2.1881 0.8553
H 1.5608 0.6757 1.3695
H 2.7847 -0.3632 2.1461
H -0.8063 -0.2222 -2.1104
H -1.8894 -0.8307 -0.8414
H -2.6406 1.3965 -1.5905
H -2.0806 1.4733 0.0847
H -0.0867 2.2725 -0.8202